Proton affinities, computed (gas phase, 298.15 K, from a machine-learned potential, ±2 kJ/mol):

**C=CCNC(=O)CC**

| ion formed | atom | proton affinity (kJ/mol) |
| --- | --- | --- |
| C=CCNC(=[OH+])CC | O | 903.0 |

**CC(Cl)CO**

| ion formed | atom | proton affinity (kJ/mol) |
| --- | --- | --- |
| CC(Cl)C[OH2+] | O | 774.6 |

**CSc1cccc(C(C)(C)C)c1N**

| ion formed | atom | proton affinity (kJ/mol) |
| --- | --- | --- |
| CSc1cccc(C(C)(C)C)c1[NH3+] | N | 917.0 |
| C[SH+]c1cccc(C(C)(C)C)c1N | S | 857.7 |

**CN(CCN)C(=O)Cc1ccccc1**

| ion formed | atom | proton affinity (kJ/mol) |
| --- | --- | --- |
| CN(CC[NH3+])C(=O)Cc1ccccc1 | N | 980.8 |
| CN(CCN)C(=[OH+])Cc1ccccc1 | O | 979.6 |

**NCCC(=O)CS**

| ion formed | atom | proton affinity (kJ/mol) |
| --- | --- | --- |
| [NH3+]CCC(=O)CS | N | 939.8 |

**O=C(O)C1CCN(C(=O)O)C1**

| ion formed | atom | proton affinity (kJ/mol) |
| --- | --- | --- |
| O=C(O)C1CCN(C(O)=[OH+])C1 | O | 877.7 |